**Conformers of CS[C@H](Cl)c1ccc(/C=N\O)cc1NS(=O)(=O)[C@H]1CS[C@H](C#N)N1 (computed, gas phase, atoms numbered as in the SMILES, hydrogens last, machine-learned potential, ±0.1 kcal/mol)**

{"conformer": "1", "shape": "C1-S2-C3-Cl4 84°; S2-C3-C5-C6 113°; C7-C8-C9-N10 -157°; C9-N10-O11-H32 178°; C12-C13-N14-S15 -17°", "delta_e_kcal_per_mol": 0.00}
{"conformer": "2", "shape": "C1-S2-C3-Cl4 -59°; S2-C3-C5-C6 -115°; C7-C8-C9-N10 138°; C9-N10-O11-H32 -174°; C12-C13-N14-S15 16°; hydrogen bond O11-H···N23 2.25 Å", "delta_e_kcal_per_mol": 0.08}
{"conformer": "3", "shape": "C1-S2-C3-Cl4 -170°; S2-C3-C5-C6 11°; C7-C8-C9-N10 -5°; C9-N10-O11-H32 -179°; C12-C13-N14-S15 -57°", "delta_e_kcal_per_mol": 0.37}
{"conformer": "4", "shape": "C1-S2-C3-Cl4 -63°; S2-C3-C5-C6 -116°; C7-C8-C9-N10 -163°; C9-N10-O11-H32 -179°; C12-C13-N14-S15 -24°", "delta_e_kcal_per_mol": 1.20}
{"conformer": "5", "shape": "C1-S2-C3-Cl4 171°; S2-C3-C5-C6 -127°; C7-C8-C9-N10 -172°; C9-N10-O11-H32 -180°; C12-C13-N14-S15 -31°", "delta_e_kcal_per_mol": 1.92}